## Conformers, computed (gas phase, atoms numbered as in the SMILES, hydrogens last, ±0.4 kJ/mol)

### N[C@H]1CS[C@H](N)C1

| conformer | shape | relative energy (kJ/mol) |
| --- | --- | --- |
| 1 | H8-N1-C2-C3 69°; S4-C5-N6-H14 -53° | 0.00 |
| 2 | H8-N1-C2-C3 179°; S4-C5-N6-H14 68° | 2.31 |
| 3 | H8-N1-C2-C3 -55°; S4-C5-N6-H14 49° | 7.31 |
| 4 | H8-N1-C2-C3 70°; S4-C5-N6-H14 175° | 9.18 |
| 5 | H8-N1-C2-C3 62°; S4-C5-N6-H14 -60° | 9.79 |

### NC(=O)[C@H]1C(=O)NC(=O)[C@H]1CCl

| conformer | shape | relative energy (kJ/mol) |
| --- | --- | --- |
| 1 | H13-N1-C2-O3 177°; N1-C2-C4-C5 23°; C8-C10-C11-Cl12 64°; hydrogen bond N1-H···O6 2.00 Å | 0.00 |
| 2 | H13-N1-C2-O3 7°; N1-C2-C4-C5 101°; C8-C10-C11-Cl12 -178° | 12.97 |
| 3 | H13-N1-C2-O3 -2°; N1-C2-C4-C5 19°; C8-C10-C11-Cl12 -63°; hydrogen bond N1-H···O6 1.99 Å | 19.07 |
| 4 | H13-N1-C2-O3 162°; N1-C2-C4-C5 64°; C8-C10-C11-Cl12 -83°; hydrogen bond N1-H···O6 2.29 Å | 23.48 |